## Computed reaction thermochemistry (gas phase, 298.15 K, machine-learned potential, ±0.6 kcal/mol)

reaction: reaction enthalpy (kcal/mol); Gibbs energy of reaction (kcal/mol)
- CC#CCOC(=O)O + chlorine (ClCl) = O=C(O)OCC#CCCl + hydrogen chloride (Cl): -23.6; -22.7
- CC#CCOC(=O)O + water (O) = CC#CCO + O=C(O)O: 2.9; 1.9
- CC#CCOC(=O)O + hydrogen ([H][H]) = CC=CCOC(=O)O: -41.6; -31.8
- CC#CCOC(=O)O + methanol (CO) = CC#CCOC(=O)OC + water (O): -4.6; -3.5
- CC#CCOC(=O)O + methane (C) = CC#CC + COC(=O)O: 0.8; -0.2
- CC#CCOC(=O)O + chlorine (ClCl) = CC#CC(Cl)OC(=O)O + hydrogen chloride (Cl): -26.8; -26.3
- CC#CCOC(=O)O + methane (C) = propyne (C#CC) + CCOC(=O)O: 1.6; 1.3
- CC#CCOC(=O)O + methylamine (CN) = CC#CCOC(=O)NC + water (O): -9.1; -8.9